# Reaction enthalpies from bond strengths, calculated (isolated molecules, 298.15 K, bond dissociation enthalpies in kcal/mol, ±0.5 kcal/mol)

CCCNCC(C)(C)C + O (water) → CC(C)(C)CO + CCCN
Broken: C-N in CCCNCC(C)(C)C 82.8, O-H in O (water) 118.6
Formed: C-O in CC(C)(C)CO 94.9, N-H in CCCN 99.4
ΔH = 201.4 - 194.3 = 7.1 kcal/mol